**Geometry and vibrations of Cn1ncc(Cl)n1, C3H4ClN3, calculated (isolated molecules, Å, at the energy minimum)**

Harmonic vibrations (cm^-1): 49, 163, 243, 286, 427, 486, 668, 684, 743, 849, 1012, 1022, 1080, 1150, 1177, 1322, 1363, 1419, 1436, 1454, 1494, 1498, 1521, 3073, 3159, 3192, 3291
Zero-point energy: 49.0 kcal/mol
Entropy at 298.15 K (vibrations below 60 cm^-1 counted as 60): 340.3 J/(mol K)
Rotational constants (GHz): 6.936, 1.403, 1.175

11
Cn1ncc(Cl)n1
N 1.1439 -0.3025 -0.1171
Cl -0.1857 3.3230 -0.3143
C -0.8370 -1.6380 0.2777
N -0.8194 0.7722 0.0605
N -0.1580 -0.3750 0.0972
H 2.3480 1.3904 -0.4894
C 0.1411 1.6579 -0.1896
H -1.6947 -1.4712 0.9193
H -0.1396 -2.3273 0.7399
C 1.3655 1.0001 -0.3019
H -1.1641 -2.0296 -0.6824